Calculated geometry (isolated molecules, Å, at the energy minimum)

18
C7H8N2O
C 0.7312 2.0464 -1.1379
N 2.4336 3.7944 -1.9736
H -0.4952 -2.1241 -1.3210
H 0.5407 -0.7254 2.0317
H 1.8257 0.4918 -0.0669
C -0.8766 -0.8469 0.3956
H -1.9599 -0.8873 0.2765
C -0.2552 -2.0777 -0.2603
C 0.9027 0.9041 -0.4304
H 0.8306 -2.0649 -0.1561
C -0.4234 0.3996 -0.2958
H -0.9947 0.0844 2.3555
N -1.2903 1.1892 -0.8797
C -0.5384 -0.7839 1.8833
H -0.8968 -1.6797 2.3882
O -0.5679 2.2459 -1.4223
H -0.6255 -2.9837 0.2171
C 1.6592 3.0178 -1.6040
SMILES: CC(C)c1cc(C#N)on1

30
C9H19NO
C -0.7534 -0.5781 -0.4266
H -2.2509 -1.0488 -1.9140
H 1.7078 2.9342 2.3033
H 1.0577 4.3202 1.4413
H 0.0911 -2.5288 1.4859
H -1.4125 -0.4663 1.6499
C -1.7652 -0.8479 0.6899
C 0.7077 -2.4245 0.5952
H 1.5059 -1.6216 -1.8954
H 2.6938 -1.1262 -0.6994
C 0.8494 3.2963 1.7420
H 0.3782 -3.1655 -0.1349
H -0.0575 1.1688 -1.5236
H -1.1532 1.8904 1.1091
C -1.2132 -1.3028 -1.6910
H -1.1581 -2.3842 -1.5691
H -1.7730 1.1823 -1.1193
H 1.7519 0.0981 -1.5264
H 0.9605 -0.3225 0.8104
O 1.5904 2.3850 -0.3357
C -0.7782 0.9263 -0.7465
H 1.7313 -2.6757 0.8718
N -0.4731 1.7836 0.3798
H -2.7203 -0.3706 0.4590
H -0.6088 -1.0270 -2.5545
H -0.0307 3.2799 2.3815
H -1.9528 -1.9138 0.8071
C 1.7057 -0.9016 -1.1005
C 0.7032 2.4533 0.4981
C 0.6662 -1.0125 0.0126
SMILES: CC(=O)NCC(C)(C)C(C)C

17
C6H9NS
H 0.6754 -0.3793 -1.9926
N 0.2160 3.5030 -0.6160
C -0.2955 0.9376 -0.5608
C -0.2245 -1.0281 0.8280
H -1.6589 0.6164 1.1352
C 0.9072 0.0720 -1.0314
H 0.0150 0.9587 1.5837
S -1.3971 -2.0493 -0.1226
C 1.0977 -0.9975 0.0590
H 1.3738 -1.9687 -0.3479
H 1.8023 0.6757 -1.1581
H 1.8833 -0.6942 0.7514
H -1.1507 0.7472 -1.2065
C -0.0201 2.3707 -0.5998
C -0.6205 0.4431 0.8606
H -0.1170 -1.4541 1.8222
H -2.4862 -1.7533 0.5957
SMILES: N#C[C@H]1CC[C@H](S)C1

17
C6H9NS
H -0.3083 -1.6846 1.3415
H -1.3040 2.6476 -1.7918
N 2.2030 -0.1645 2.8943
C 1.7243 -0.1953 1.8417
H 0.0679 0.4540 -1.8598
C 0.0854 -1.4006 0.3683
H 1.8865 -0.3348 -0.2156
H 0.5735 -2.2753 -0.0541
C 1.0927 -0.2345 0.5264
H -1.2414 -1.4932 -1.3941
H 0.8885 1.8868 -0.0216
C 0.2707 1.0201 0.2033
H -1.9629 -0.7549 0.0269
C -0.5649 0.5411 -0.9758
S -1.9914 1.5728 -1.3899
H -0.3830 1.2672 1.0407
C -1.0367 -0.8518 -0.5404
SMILES: N#C[C@H]1CC[C@@H](S)C1